Computed geometry (gas phase, Å, at the energy minimum):

23
C6H14N2O
N 0.166 0.800 0.413
H -1.402 2.153 2.264
H -0.828 -0.817 1.341
C -1.322 -0.759 -0.761
H -1.568 -0.015 -1.520
H 2.188 0.686 -0.044
H 0.284 -2.596 -2.839
C 0.441 1.531 1.648
H 1.568 -0.746 0.785
H 1.973 -1.246 -1.597
H 0.924 0.093 -2.086
N -0.517 2.553 1.987
H -1.849 0.543 0.859
H 1.417 2.001 1.524
C -0.998 -0.063 0.551
C 1.330 0.017 0.022
H -2.183 -1.416 -0.638
H -0.688 3.142 1.182
H 0.064 -2.367 -0.526
C -0.132 -1.559 -1.243
H 0.513 0.841 2.503
C 1.092 -0.663 -1.317
O -0.474 -2.112 -2.506

Structure: NCN1CCC(O)CC1

23
C6H14N2S
H 1.513 -2.465 -1.787
H -2.143 -0.497 0.559
H -0.568 1.970 1.387
H -2.591 1.180 0.242
C -0.888 0.935 1.541
N 1.923 -1.596 -2.101
H 0.032 -0.968 1.890
H -2.089 -0.299 3.163
H 0.200 -0.708 -2.807
H 1.480 1.031 0.088
H 1.457 0.408 -2.266
C -0.916 0.462 -0.912
H 1.003 0.401 2.430
N 0.221 -0.437 -0.766
H -1.528 0.110 -1.744
C 1.087 0.022 0.310
C -1.746 0.502 0.362
S -1.820 1.010 3.097
H -0.581 1.485 -1.161
H 1.940 -0.651 0.386
H 2.724 -1.404 -1.517
C 0.344 0.048 1.638
C 0.947 -0.538 -2.031

Structure: NCN1CCC(S)CC1

32
C12H18N2
C -0.228 -2.690 2.947
H -1.101 -4.629 3.251
N 2.251 3.636 -1.935
H 0.517 -0.767 2.379
C 0.872 3.252 -1.757
H -1.085 -0.705 -1.043
H 1.309 -1.230 -1.074
H -0.469 1.065 1.353
H -2.172 -4.679 1.019
C 1.114 0.864 -1.524
N 0.652 2.093 -0.895
H -1.083 2.925 -0.118
C -1.427 -2.749 0.449
C -0.495 -0.484 -0.147
H -1.897 -2.775 -0.526
H 0.439 3.085 -2.755
C -0.997 0.843 0.424
H 0.549 0.671 -2.455
H -1.371 1.813 -1.463
H -2.061 0.770 0.657
H 0.338 4.086 -1.304
C -0.983 -3.797 2.572
H 1.590 -0.157 0.295
C -0.672 -1.634 0.810
C -1.583 -3.824 1.319
C 0.962 -0.319 -0.584
C -0.761 1.979 -0.556
H 2.163 0.983 -1.797
H 2.753 2.966 -2.498
H 2.712 3.688 -1.037
H 0.241 -2.659 3.920
C -0.075 -1.620 2.073

Structure: NCN1CCC(c2ccccc2)CC1

22
C6H14N2
H 1.660 0.013 0.077
H 1.863 -2.036 -1.061
H 0.604 2.355 -0.263
C 0.482 1.118 1.488
N 0.946 -2.343 -1.352
N -0.300 -0.799 0.185
C -0.041 -2.146 -0.300
C -0.861 0.071 -0.837
H -1.705 -0.447 -1.298
H -1.722 2.032 -1.008
H 1.263 -0.897 1.543
C -0.148 2.070 0.479
H -0.477 2.988 0.968
H 0.703 -1.831 -2.189
H -0.988 -2.546 -0.659
C 0.863 -0.190 0.813
H -2.110 1.186 0.491
H 0.272 -2.743 0.557
H 1.367 1.566 1.942
H -0.231 0.905 2.287
C -1.313 1.388 -0.227
H -0.128 0.286 -1.634

Structure: NCN1CCCCC1

19
C5H11BrN2
H -0.690 2.051 -0.727
C -0.609 1.066 -0.268
N 1.079 1.931 1.180
H -0.228 0.122 -2.145
Br -2.109 -1.850 0.535
H 0.781 -2.467 0.420
H -1.930 0.099 -1.672
C -0.912 -0.007 -1.301
C 0.917 -0.373 0.903
C -0.685 -1.401 -0.748
H -1.339 1.016 0.556
H 0.229 -0.464 1.758
H 0.282 2.101 1.795
H 1.933 -0.412 1.287
N 0.751 0.913 0.237
H 1.425 -1.449 -0.871
C 0.673 -1.506 -0.079
H -0.804 -2.156 -1.519
H 1.239 2.784 0.659

Structure: NN1CCC(Br)CC1

26
C8H16N2
H -0.797 0.136 -1.048
H -0.731 -3.465 -1.982
H 1.801 3.124 2.213
C -1.001 -2.440 -1.778
C -2.139 -2.184 -0.824
H 2.741 1.240 -0.361
C 1.217 -0.297 -0.477
C 1.662 1.140 -0.271
H -2.634 -3.036 -0.385
H -0.234 -0.491 1.875
H -0.893 -1.766 -2.615
H 1.161 3.590 0.783
H -0.651 2.211 0.507
N 1.799 2.922 1.222
H 1.202 1.785 -1.041
H -0.380 1.935 2.236
H -1.752 0.113 1.213
H -0.283 -2.563 0.303
C -0.286 -0.450 -0.272
H -2.783 -1.341 -1.033
C -0.153 1.551 1.241
H 1.495 -0.628 -1.480
C -0.728 -1.882 -0.412
N 1.292 1.600 1.060
C -0.668 0.129 1.086
H 1.743 -0.936 0.237

Structure: NN1CCC(C2CC2)CC1